**Acidities of Nc1ccc(C2CC2=O)cc1 (computed, isolated molecules, 298.15 K, machine-learned potential, ±2 kJ/mol)**

{"ion_formed": "Nc1ccc([C-]2CC2=O)cc1", "atom": "C", "deprotonation_enthalpy_kj_per_mol": 1485.9}
{"ion_formed": "Nc1ccc(C2[CH-]C2=O)cc1", "atom": "C", "deprotonation_enthalpy_kj_per_mol": 1503.1}
{"ion_formed": "[NH-]c1ccc(C2CC2=O)cc1", "atom": "N", "deprotonation_enthalpy_kj_per_mol": 1511.6}